Deprotonation enthalpy by substituent, calculated (gas phase, 298.15 K, ±2 kJ/mol):

substituent	molecule	product	deprotonation enthalpy (kJ/mol)
isopropyl	CC(C)COS(C)(=O)=O	[CH2-]S(=O)(=O)OCC(C)C	1519.9
methylsulfinyl	CS(=O)COS(C)(=O)=O	[CH2-]S(=O)(=O)OCS(C)=O	1472.8
acetyl	CC(=O)COS(C)(=O)=O	[CH2-]S(=O)(=O)OCC(C)=O	1487.9
phenyl	CS(=O)(=O)OCc1ccccc1	[CH2-]S(=O)(=O)OCc1ccccc1	1512.6
methylsulfonyl	CS(=O)(=O)COS(C)(=O)=O	[CH2-]S(=O)(=O)OCS(C)(=O)=O	1456.5
2-furyl	CS(=O)(=O)OCc1ccco1	[CH2-]S(=O)(=O)OCc1ccco1	1506.7
methylthio	CSCOS(C)(=O)=O	[CH2-]S(=O)(=O)OCSC	1495.6
mercapto	CS(=O)(=O)OCS	[CH2-]S(=O)(=O)OCS	1494.7
4-fluorophenyl	CS(=O)(=O)OCc1ccc(F)cc1	[CH2-]S(=O)(=O)OCc1ccc(F)cc1	1502.4
4-aminophenyl	CS(=O)(=O)OCc1ccc(N)cc1	[CH2-]S(=O)(=O)OCc1ccc(N)cc1	1524.2
carboxymethyl	CS(=O)(=O)OCCC(=O)O	[CH2-]S(=O)(=O)OCCC(=O)O	1461.5
fluoromethyl	CS(=O)(=O)OCCF	[CH2-]S(=O)(=O)OCCF	1503.2